Distorted molecules, calculated positions (Å), displacements from the relaxed shape (Å), forces (eV/Å, ±0.009) and work on the way back, half of force times distance (eV). Atoms in the order of the SMILES, hydrogens last

NC(=O)C(=O)C(=O)CO

14
positions, displacements, forces, work
N 0.451 -1.375 -2.033 -0.006 0.024 0.066 1.801 -2.751 -3.755 0.162
C 0.429 -0.409 -1.208 -0.014 0.005 -0.010 -0.456 2.093 2.734 0.005
O 1.273 0.443 -1.036 -0.029 0.002 0.006 0.954 0.929 -0.112 0.013
C -0.788 -0.398 -0.295 0.011 0.020 0.010 -0.854 -0.741 -0.482 0.015
O -1.613 -1.282 -0.384 -0.004 0.026 -0.037 0.129 0.273 0.309 0.002
C -1.012 0.833 0.588 -0.022 0.008 0.010 1.894 -0.846 0.394 0.022
O -1.891 1.573 0.319 -0.007 -0.013 0.014 -1.716 1.258 -0.503 0.006
C -0.068 1.041 1.741 -0.010 0.036 -0.014 -0.360 -3.028 1.472 0.063
O 0.994 0.057 1.747 0.002 -0.012 -0.010 -2.211 0.083 1.813 0.012
H -0.258 -2.053 -2.086 0.040 0.010 0.020 -1.143 -0.550 0.325 0.022
H 1.221 -1.531 -2.700 -0.015 -0.035 0.025 -0.595 0.568 0.883 -0.006
H -0.660 0.832 2.689 -0.017 -0.012 0.029 0.671 0.392 -1.114 0.024
H 0.317 2.008 1.779 0.029 -0.032 0.024 0.447 1.745 -0.084 0.022
H 1.550 0.259 1.040 -0.014 -0.027 0.028 1.439 0.577 -1.880 0.044

Sum of the work: 0.408 eV. Energy above the relaxed shape: 0.403 eV

O/N=C(/CCl)c1ccncc1

18
positions, displacements, forces, work
O 1.886 0.784 -1.742 -0.016 0.096 0.014 2.572 -5.464 -4.841 0.317
N 1.386 1.585 -0.957 -0.040 -0.083 -0.070 -4.693 3.762 7.296 0.318
C 0.457 1.093 -0.045 -0.086 -0.132 0.025 4.999 7.320 -2.899 0.734
C 0.117 2.278 0.928 0.068 0.030 0.026 -0.266 -1.852 -3.389 0.081
Cl -1.556 2.602 0.673 0.149 0.078 -0.015 -2.443 0.541 -0.123 0.160
C -0.052 -0.178 -0.033 -0.056 -0.026 -0.020 0.148 0.875 -1.530 0.000
C -0.106 -0.732 1.153 0.013 0.075 -0.057 -1.782 -3.916 0.599 0.176
C -0.649 -1.977 1.264 0.006 0.111 0.027 -0.192 -0.383 -2.776 0.059
N -1.071 -2.692 0.243 0.013 0.043 0.091 -0.039 0.204 -2.542 0.112
C -0.917 -2.100 -0.987 0.057 -0.008 0.027 -1.792 0.088 -0.105 0.053
C -0.479 -0.804 -1.171 -0.041 0.015 -0.019 0.233 -0.470 -1.796 -0.009
H 2.643 1.178 -2.190 0.080 0.009 0.068 -0.303 0.288 0.161 0.005
H 0.568 3.213 0.659 0.008 0.024 -0.076 1.056 -0.221 0.174 0.005
H 0.157 1.947 1.893 -0.027 0.022 -0.037 0.769 -0.368 2.593 0.062
H 0.216 -0.411 2.029 0.018 -0.069 -0.103 1.589 2.488 3.437 0.249
H -0.799 -2.501 2.102 -0.049 0.116 -0.074 -0.139 -1.235 3.632 0.203
H -1.453 -2.503 -1.852 -0.120 0.122 0.033 0.564 -0.774 0.452 0.074
H -0.404 -0.299 -2.190 -0.032 0.058 -0.066 -0.281 -0.884 1.657 0.076

Sum of the work: 2.674 eV. Energy above the relaxed shape: 2.560 eV